**Car of single atoms of H, O and S, H12S8O5, calculated**

Start (Å):
S (-4.58, -0.08, 0.03); O (-3.29, 0.07, 0.04); S (-1.89, 0.05, -0.06); H (0.88, -0.01, 0.04); H (2.14, -0.07, 0.05); S (3.58, -0.03, 0.10); O (4.64, 0.18, -0.02); S (4.58, 1.62, -0.02); S (3.51, 1.93, -0.01); O (2.20, 2.07, 0.03); S (1.53, 3.21, 0.07); O (0.50, 3.59, -0.09); H (-0.82, 3.72, 0.04); H (-2.01, 3.36, 0.12); H (-2.65, 2.20, 0.10); S (-3.70, 1.89, -0.02); H (-4.62, 1.41, 0.03); S (-1.48, -1.41, -0.03); O (-4.02, -1.37, -0.09); H (-3.50, -2.55, 0.07); H (-2.14, -2.46, -0.06); H (4.07, -1.34, 0.02); H (1.44, -1.42, 0.09); H (2.12, -2.53, -0.05); H (3.39, -2.48, 0.09)

Relaxed: H2S3O2, S3O, SO2, H2S (hydrogen sulfide) and 4 H2 (hydrogen)
Energy released: 12159 kJ/mol, ±2%

Relaxed positions (Å):
S (-4.57, -0.53, -0.39); O (-3.16, -0.12, 0.36); S (-1.75, -0.20, -0.57); H (1.45, -0.30, 1.77); H (1.02, -0.11, 1.19); S (4.07, 0.00, -0.04); O (5.69, -0.16, -0.55); S (6.24, 1.34, 0.03); S (4.33, 2.05, -0.41); O (1.29, 1.85, -0.73); S (0.72, 3.10, -0.33); O (-0.70, 3.24, -0.29); H (-2.56, 5.95, 0.14); H (-2.12, 6.55, 0.17); H (-3.08, 2.91, -0.06); S (-4.33, 3.17, -0.47); H (-4.86, 2.44, 0.51); S (-1.03, -2.04, -0.28); O (-4.63, -2.15, -0.19); H (-4.96, -2.34, 0.69); H (-1.70, -2.69, -1.25); H (4.81, -3.20, -0.14); H (1.96, -2.97, 0.56); H (2.34, -3.44, 1.00); H (5.41, -2.78, -0.25)

Heated to 2200 K, 1.5 ps at each temperature: H2S2, 2 SO2, H2S (hydrogen sulfide), 4 H2, SO and S2


**Spiral of single atoms of Mg and O, Mg13O16**

Start (Å):
O (-0.61, 1.13, 0.03); O (-1.97, -0.10, -0.01); O (-1.57, -1.94, -0.02); O (0.10, -2.89, 0.08); Mg (2.15, -2.52, -0.04); O (3.40, -1.11, 0.03); Mg (3.89, 0.88, 0.04); Mg (3.27, 2.70, 0.01); O (1.92, 4.00, -0.00); O (-0.01, 4.56, -0.00); Mg (-1.83, 4.58, 0.03); O (-3.58, 3.72, -0.03); Mg (-4.96, 2.22, 0.12); Mg (-5.73, 0.31, 0.02); O (-5.65, -1.62, -0.12); Mg (-4.98, -3.40, 0.02); Mg (-3.88, -5.03, -0.06); Mg (-2.17, -6.07, 0.02); Mg (-0.27, -6.63, -0.08); O (1.65, -6.68, -0.07); Mg (3.56, -5.98, 0.10); O (5.27, -4.90, 0.01); O (6.52, -3.38, -0.10); Mg (7.35, -1.64, 0.05); O (7.46, 0.30, -0.02); O (7.47, 2.37, -0.09); O (6.74, 4.08, 0.03); Mg (5.68, 5.62, -0.00); O (4.16, 7.17, 0.01)

Relaxed: Mg13O16
Energy released: 1137 kcal/mol, ±2%

Heated to 2200 K, 1.5 ps at each temperature: Mg12O16 and Mg


**Star of single atoms of C, Cl and Mg, C8Cl6Mg6**

Start (Å):
C -0.66 5.91 0.01
Cl -1.47 3.69 0.02
Cl -2.13 1.57 -0.06
Cl -2.86 -0.77 -0.02
Cl -3.54 -2.93 -0.01
C -4.26 -5.29 -0.00
Mg -2.12 -4.65 -0.03
Cl -0.30 -3.28 -0.06
Mg 1.76 -1.86 0.14
C 3.46 -0.43 0.04
Cl 5.49 0.80 -0.09
Mg 7.31 2.22 0.07
C 3.52 2.51 0.05
C 1.21 2.57 0.02
Mg -3.38 2.50 -0.01
Mg -5.76 2.50 0.00
C -5.44 0.90 -0.09
C 2.18 -4.61 0.10
C 3.95 -6.06 0.08
Mg 3.63 -2.91 0.00

Relaxed: C7Cl5Mg6 and CCl
Energy released: 4681 kJ/mol, ±2%

Relaxed positions (Å):
C 1.57 5.53 -0.16
Cl 0.73 4.39 0.66
Cl -0.16 1.16 1.78
Cl -2.75 -0.82 1.09
Cl -5.97 -4.89 0.39
C -4.43 -4.29 0.51
Mg -2.87 -3.10 0.77
Cl -0.58 -3.43 1.02
Mg -0.08 -1.07 1.07
C 1.71 -1.19 -0.68
Cl 6.54 -3.32 -1.46
Mg 6.49 0.85 -0.55
C 0.56 -0.69 -1.27
C -0.48 -0.01 -1.25
Mg -1.79 1.29 -0.14
Mg -4.76 4.12 -0.59
C -3.17 2.78 -0.41
C 2.05 -1.48 0.66
C 2.99 -1.55 -0.39
Mg 5.00 -1.89 -0.87

Heated to 2200 K, 1.5 ps at each temperature: C8Cl6Mg6